Interaction energies (calculated, isolated molecules, molecules kept rigid in the shapes that they have in contact, zero with the same shapes far apart, machine-learned potential, ±0.1 kcal/mol):

CO[SiH2][N+](=O)[O-] and CC=O (acetaldehyde), Si···O:

distance (Å)	energy (kcal/mol)
2.10	-3.7
2.30	-7.8
2.50	-8.8
2.70	-8.3
2.90	-7.2
3.20	-5.5
3.50	-4.1
4.00	-2.5
4.50	-1.6
5.50	-0.7
6.50	-0.4
8.50	-0.2

CCO (ethanol) and c1ccsc1 (thiophene), H···S:

distance (Å)	energy (kcal/mol)
2.64	-1.8
2.84	-3.8
3.04	-4.3
3.24	-4.1
3.44	-3.5
3.74	-2.7
4.04	-2.0
4.54	-1.3
5.04	-0.8
6.04	-0.3
7.04	-0.2
9.04	-0.1